# Effects of one substituent (computed, isolated molecules, 298.15 K, from a machine-learned potential, ±0.5 kcal/mol)

## Bond dissociation enthalpy

substituent	molecule	product	bond dissociation enthalpy (kcal/mol)
methylsulfonyl	CS(=O)(=O)CC(=O)COC(F)(F)F	CS(=O)(=O)CC(=O)[CH]OC(F)(F)F + [H]	89.5
cyano	N#CCC(=O)COC(F)(F)F	N#CCC(=O)[CH]OC(F)(F)F + [H]	89.6
fluoromethyl	O=C(CCF)COC(F)(F)F	O=C([CH]OC(F)(F)F)CCF + [H]	89.8
H	CC(=O)COC(F)(F)F	CC(=O)[CH]OC(F)(F)F + [H]	90.0
amino	NCC(=O)COC(F)(F)F	NCC(=O)[CH]OC(F)(F)F + [H]	90.1
2-thienyl	O=C(COC(F)(F)F)Cc1cccs1	O=C([CH]OC(F)(F)F)Cc1cccs1 + [H]	90.6

## Proton affinity

substituent	molecule	product	proton affinity (kcal/mol)
nitro	O=[N+]([O-])C1=NNCC1	O=[N+]([O-])C1=N[NH2+]CC1	195.5
cyano	N#CC1=NNCC1	N#CC1=N[NH2+]CC1	198.3
trifluoromethyl	FC(F)(F)C1=NNCC1	FC(F)(F)C1=N[NH2+]CC1	202.6
carboxy	O=C(O)C1=NNCC1	O=C(O)C1=N[NH2+]CC1	205.0
difluoromethyl	FC(F)C1=NNCC1	FC(F)C1=N[NH2+]CC1	206.3
carbamoyl	NC(=O)C1=NNCC1	NC(=O)C1=N[NH2+]CC1	208.5
methylsulfinyl	CS(=O)C1=NNCC1	CS(=O)C1=N[NH2+]CC1	209.1
fluoro	FC1=NNCC1	FC1=N[NH2+]CC1	209.2
methoxycarbonyl	COC(=O)C1=NNCC1	COC(=O)C1=N[NH2+]CC1	209.4
trifluoromethoxy	FC(F)(F)OC1=NNCC1	FC(F)(F)OC1=N[NH2+]CC1	210.6
4-nitrophenyl	O=[N+]([O-])c1ccc(C2=NNCC2)cc1	O=[N+]([O-])c1ccc(C2=N[NH2+]CC2)cc1	211.6
fluoromethyl	FCC1=NNCC1	FCC1=N[NH2+]CC1	212.0
ethynyl	C#CC1=NNCC1	C#CC1=N[NH2+]CC1	212.3
4-cyanophenyl	N#Cc1ccc(C2=NNCC2)cc1	N#Cc1ccc(C2=N[NH2+]CC2)cc1	212.4
chloromethyl	ClCC1=NNCC1	ClCC1=N[NH2+]CC1	212.8
4-pyridyl	c1cc(C2=NNCC2)ccn1	c1cc(C2=N[NH2+]CC2)ccn1	213.4
dihydroxyboryl	OB(O)C1=NNCC1	OB(O)C1=N[NH2+]CC1	214.0
4-(trifluoromethyl)phenyl	FC(F)(F)c1ccc(C2=NNCC2)cc1	FC(F)(F)c1ccc(C2=N[NH2+]CC2)cc1	214.5
hydroxymethyl	OCC1=NNCC1	OCC1=N[NH2+]CC1	216.2
mercapto	SC1=NNCC1	SC1=N[NH2+]CC1	216.5
vinyl	C=CC1=NNCC1	C=CC1=N[NH2+]CC1	217.0
carboxymethyl	O=C(O)CC1=NNCC1	O=C(O)CC1=N[NH2+]CC1	217.5
propynyl	CC#CC1=NNCC1	CC#CC1=N[NH2+]CC1	217.6
isopropenyl	C=C(C)C1=NNCC1	C=C(C)C1=N[NH2+]CC1	218.2
4-fluorophenyl	Fc1ccc(C2=NNCC2)cc1	Fc1ccc(C2=N[NH2+]CC2)cc1	218.3
methoxymethyl	COCC1=NNCC1	COCC1=N[NH2+]CC1	218.5
methyl	CC1=NNCC1	CC1=N[NH2+]CC1	219.1
2-furyl	c1coc(C2=NNCC2)c1	c1coc(C2=N[NH2+]CC2)c1	219.8
phenyl	c1ccc(C2=NNCC2)cc1	c1ccc(C2=N[NH2+]CC2)cc1	220.0
ethyl	CCC1=NNCC1	CCC1=N[NH2+]CC1	220.1
dimethylphosphino	CP(C)C1=NNCC1	CP(C)C1=N[NH2+]CC1	220.5
tert-butyl	CC(C)(C)C1=NNCC1	CC(C)(C)C1=N[NH2+]CC1	221.2
cyclobutyl	C1CC(C2=NNCC2)C1	C1CC(C2=N[NH2+]CC2)C1	221.3
methoxy	COC1=NNCC1	COC1=N[NH2+]CC1	221.7
4-methylphenyl	Cc1ccc(C2=NNCC2)cc1	Cc1ccc(C2=N[NH2+]CC2)cc1	221.9
acetamido	CC(=O)NC1=NNCC1	CC(=O)NC1=N[NH2+]CC1	222.0
phenoxy	c1ccc(OC2=NNCC2)cc1	c1ccc(OC2=N[NH2+]CC2)cc1	222.0
cyclopropyl	C1CC(C2CC2)=NN1	C1CC(C2CC2)=N[NH2+]1	222.2
trimethylsilyl	C[Si](C)(C)C1=NNCC1	C[Si](C)(C)C1=N[NH2+]CC1	222.4
dimethylamino	CN(C)C1=NNCC1	CN(C)C1=N[NH2+]CC1	230.5